Geometry, computed (isolated molecules, Å, at the energy minimum)

**CN[C@H]1SCCc2oc(CN)nc21, C8H13N3OS**

Rotational constants (GHz): 1.207, 0.471, 0.363

26
CN[C@H]1SCCc2oc(CN)nc21
H 0.348 -2.632 -1.908
H -1.790 1.264 0.232
H -1.800 -2.034 -0.901
C -3.153 0.616 1.605
N 0.923 1.076 0.139
H 1.971 3.477 -0.880
H -1.394 -3.657 -0.322
H 3.865 1.263 -1.097
C 0.743 -1.042 -0.563
H 1.005 -3.141 -0.351
H -3.550 -0.342 1.933
H 2.780 1.778 -2.362
N 2.878 3.058 -0.723
S -1.262 -2.079 1.419
C -0.950 -0.299 1.173
C -1.095 -2.611 -0.303
H 2.978 3.005 0.282
O 1.795 -0.459 -1.221
N -2.106 0.384 0.621
C 0.219 -0.124 0.270
C 2.892 1.720 -1.279
C 1.831 0.812 -0.739
H -3.961 1.178 1.142
H -0.692 0.062 2.178
H -2.801 1.164 2.488
C 0.326 -2.436 -0.834

**CC(=O)Cc1ncccc1-c1ccc(F)cc1, C14H12FNO**

Rotational constants (GHz): 0.750, 0.314, 0.235

29
CC(=O)Cc1ncccc1-c1ccc(F)cc1
H 1.948 -3.518 0.523
F 0.708 -5.142 -1.053
O 1.540 0.325 2.478
H -0.281 2.978 -3.121
H -0.825 4.144 -0.986
C -0.642 3.078 -1.004
H -0.510 2.001 4.012
C 0.499 0.946 2.468
C 0.994 -1.678 -0.080
H -0.674 -0.571 1.525
H -1.399 -1.450 -2.466
C -0.512 1.128 0.208
C -0.184 0.378 -0.934
H 1.551 -1.069 0.618
C -0.340 2.429 -2.193
C -0.663 0.514 1.579
C -0.446 -3.268 -1.865
C -0.659 -1.896 -1.815
N -0.734 2.448 0.166
H -0.997 -3.904 -2.541
H -0.051 2.986 2.635
H 1.202 2.456 3.807
C 0.494 -3.817 -1.013
H -1.601 0.872 2.003
C -0.113 1.064 -2.148
C 0.287 2.183 3.290
H 0.137 0.518 -3.048
C 1.220 -3.049 -0.122
C 0.051 -1.086 -0.925

**CC(=O)N[C@H]1CO[C@H](CN)C1, C7H14N2O2**

Rotational constants (GHz): 2.571, 0.527, 0.521

25
CC(=O)N[C@H]1CO[C@H](CN)C1
C -0.715 1.424 0.792
H -2.397 -2.978 0.785
H -1.478 1.376 1.566
N -1.526 -0.716 0.019
H -1.760 -3.703 -0.703
H -1.298 -1.022 0.949
C -1.012 0.567 -0.421
H 0.593 1.321 -1.649
H -1.727 1.008 -1.110
C 0.389 0.449 -1.024
H 2.116 2.390 -0.145
H 3.089 1.080 -0.792
H 3.807 0.573 1.400
C 2.494 1.388 0.071
C -2.041 -1.606 -0.869
H 0.490 -0.442 -1.638
O -2.180 -1.332 -2.049
H -3.438 -3.186 -0.640
H 2.790 1.654 2.054
H 1.660 -0.552 0.453
C -2.433 -2.948 -0.302
H -0.572 2.466 0.491
N 3.358 1.466 1.238
O 0.486 0.871 1.319
C 1.305 0.452 0.208

**ON[C@H]1C[C@H](Cl)[C@H](C(F)F)[C@@]1(F)NO, C6H10ClF3N2O2**

Rotational constants (GHz): 0.813, 0.517, 0.385

24
ON[C@H]1C[C@H](Cl)[C@H](C(F)F)[C@@]1(F)NO
F 1.721 2.027 1.953
C -0.774 1.378 -0.745
O -0.814 -2.899 -1.639
H -1.570 2.095 -0.580
F 2.107 -0.006 -0.131
C 0.121 1.193 0.475
C -0.006 -0.888 -0.823
F 0.364 3.454 0.997
H -0.547 1.088 1.334
C -1.256 -0.040 -1.021
C 1.073 2.314 0.788
H -1.699 -0.152 -2.006
O -0.387 -1.095 2.063
H 1.817 2.506 0.022
N 0.916 -0.995 1.479
H -1.995 -0.305 -0.261
Cl 0.149 1.998 -2.160
C 0.801 -0.175 0.284
H -1.639 -3.284 -1.338
N -0.298 -2.271 -0.455
H 0.590 -2.737 -0.297
H 1.448 -0.470 2.166
H -0.729 -1.884 1.623
H 0.607 -0.851 -1.727

**ON[C@H]1C[C@H](Cl)[C@@H](C(F)F)[C@@]1(F)NO, C6H10ClF3N2O2**

Rotational constants (GHz): 0.777, 0.495, 0.414

24
ON[C@H]1C[C@H](Cl)[C@@H](C(F)F)[C@@]1(F)NO
C -0.446 -0.754 0.386
H 0.547 -0.121 2.213
C -1.079 0.056 -0.764
Cl -2.524 2.403 -0.498
C 0.366 0.255 1.205
C -0.424 -0.146 -2.111
H -1.393 1.326 1.802
H 1.662 -2.217 1.214
C -0.534 1.483 1.153
F -1.503 -1.147 1.215
C -0.986 1.526 -0.306
H -0.269 2.064 -0.918
F -0.715 -1.390 -2.581
N 0.319 -1.868 -0.052
H 2.726 -0.782 -0.154
H -0.035 2.401 1.458
O 0.783 -2.594 1.085
H 1.999 1.403 0.942
H -0.267 -2.527 -0.551
N 1.596 0.588 0.492
F -0.945 0.738 -3.000
H 0.657 -0.026 -2.099
H -2.120 -0.248 -0.860
O 2.587 -0.425 0.728

**CC#CCC(=O)OCc1ccc(C#N)cc1, C13H11NO2**

Rotational constants (GHz): 0.711, 0.320, 0.256

27
CC#CCC(=O)OCc1ccc(C#N)cc1
H 2.090 2.890 -0.395
C -1.264 2.611 0.072
C -0.711 -0.313 -2.281
H -2.506 1.107 -0.820
H 2.242 -0.898 2.690
C 0.292 4.246 1.024
H -1.751 -0.367 -2.593
H 1.646 0.922 -1.831
C 0.256 -2.771 0.994
O -2.393 -1.496 -0.601
C -1.298 -1.977 -0.725
C 0.834 1.396 -1.296
C 0.036 3.104 0.194
N 0.501 5.167 1.695
C 2.133 -1.980 2.713
H -1.632 -3.610 0.571
C 1.089 2.496 -0.492
C -0.785 -3.172 0.050
H -0.060 -0.314 -3.150
C -1.506 1.508 -0.734
H 1.874 -2.274 3.728
C -0.462 0.895 -1.424
C 1.103 -2.411 1.772
H -0.388 -3.902 -0.656
H 3.093 -2.426 2.462
H -2.070 3.090 0.608
O -0.363 -1.521 -1.575